**Conformers, computed (isolated molecules, atoms numbered as in the SMILES, hydrogens last, ±0.004 eV)**

C[S@](=O)COC(=O)OCC(=O)O:

conformer: shape | ΔE (eV)
1: C1-S2-C4-O5 -65°; S2-C4-O5-C6 -88°; C4-O5-C6-O7 -1°; O5-C6-O8-C9 175°; C6-O8-C9-C10 -73° | 0.000
2: C1-S2-C4-O5 169°; S2-C4-O5-C6 -83°; C4-O5-C6-O7 168°; O5-C6-O8-C9 174°; C6-O8-C9-C10 -144°; hydrogen bond O12-H···O3 1.75 Å | 0.028
3: C1-S2-C4-O5 -65°; S2-C4-O5-C6 -89°; C4-O5-C6-O7 -2°; O5-C6-O8-C9 177°; C6-O8-C9-C10 -72° | 0.043
4: C1-S2-C4-O5 176°; S2-C4-O5-C6 -105°; C4-O5-C6-O7 -9°; O5-C6-O8-C9 175°; C6-O8-C9-C10 -74° | 0.046
5: C1-S2-C4-O5 -71°; S2-C4-O5-C6 107°; C4-O5-C6-O7 -2°; O5-C6-O8-C9 -178°; C6-O8-C9-C10 71° | 0.067

C[S@](=O)COC(=O)OC[C@@H]1CO1:

1: C1-S2-C4-O5 -63°; S2-C4-O5-C6 -86°; C4-O5-C6-O7 -3°; O5-C6-O8-C9 -179°; C6-O8-C9-C10 79° | 0.000
2: C1-S2-C4-O5 -65°; S2-C4-O5-C6 -90°; C4-O5-C6-O7 -2°; O5-C6-O8-C9 -180°; C6-O8-C9-C10 -77° | 0.026
3: C1-S2-C4-O5 171°; S2-C4-O5-C6 -97°; C4-O5-C6-O7 -14°; O5-C6-O8-C9 -174°; C6-O8-C9-C10 86° | 0.031
4: C1-S2-C4-O5 62°; S2-C4-O5-C6 93°; C4-O5-C6-O7 16°; O5-C6-O8-C9 -180°; C6-O8-C9-C10 -176° | 0.031
5: C1-S2-C4-O5 -169°; S2-C4-O5-C6 82°; C4-O5-C6-O7 3°; O5-C6-O8-C9 179°; C6-O8-C9-C10 -78° | 0.038

C[S@](=O)COC(=O)OCCN:

1: C1-S2-C4-O5 159°; S2-C4-O5-C6 -89°; C4-O5-C6-O7 -25°; O5-C6-O8-C9 -174°; C6-O8-C9-C10 74° | 0.000
2: C1-S2-C4-O5 -70°; S2-C4-O5-C6 108°; C4-O5-C6-O7 1°; O5-C6-O8-C9 -179°; C6-O8-C9-C10 178° | 0.023
3: C1-S2-C4-O5 -169°; S2-C4-O5-C6 82°; C4-O5-C6-O7 3°; O5-C6-O8-C9 178°; C6-O8-C9-C10 -83° | 0.028
4: C1-S2-C4-O5 60°; S2-C4-O5-C6 95°; C4-O5-C6-O7 14°; O5-C6-O8-C9 -179°; C6-O8-C9-C10 83° | 0.037
5: C1-S2-C4-O5 -64°; S2-C4-O5-C6 -89°; C4-O5-C6-O7 -2°; O5-C6-O8-C9 180°; C6-O8-C9-C10 -179° | 0.044

C[S@](=O)COC(=O)OCCl:

1: C1-S2-C4-O5 -65°; S2-C4-O5-C6 -91°; C4-O5-C6-O7 -3°; O5-C6-O8-C9 175°; C6-O8-C9-Cl10 -84° | 0.000
2: C1-S2-C4-O5 51°; S2-C4-O5-C6 -103°; C4-O5-C6-O7 -2°; O5-C6-O8-C9 -174°; C6-O8-C9-Cl10 82° | 0.002
3: C1-S2-C4-O5 -171°; S2-C4-O5-C6 84°; C4-O5-C6-O7 1°; O5-C6-O8-C9 -176°; C6-O8-C9-Cl10 83° | 0.012
4: C1-S2-C4-O5 -68°; S2-C4-O5-C6 180°; C4-O5-C6-O7 -1°; O5-C6-O8-C9 175°; C6-O8-C9-Cl10 -84° | 0.034
5: C1-S2-C4-O5 173°; S2-C4-O5-C6 -102°; C4-O5-C6-O7 -11°; O5-C6-O8-C9 176°; C6-O8-C9-Cl10 -84° | 0.034

C[S@](=O)COC(=O)OCF:

1: C1-S2-C4-O5 -65°; S2-C4-O5-C6 -89°; C4-O5-C6-O7 -2°; O5-C6-O8-C9 175°; C6-O8-C9-F10 -82° | 0.000
2: C1-S2-C4-O5 -170°; S2-C4-O5-C6 83°; C4-O5-C6-O7 2°; O5-C6-O8-C9 -177°; C6-O8-C9-F10 83° | 0.012
3: C1-S2-C4-O5 -171°; S2-C4-O5-C6 85°; C4-O5-C6-O7 2°; O5-C6-O8-C9 176°; C6-O8-C9-F10 -82° | 0.027
4: C1-S2-C4-O5 -65°; S2-C4-O5-C6 -179°; C4-O5-C6-O7 0°; O5-C6-O8-C9 175°; C6-O8-C9-F10 -83° | 0.033
5: C1-S2-C4-O5 -174°; S2-C4-O5-C6 -174°; C4-O5-C6-O7 0°; O5-C6-O8-C9 176°; C6-O8-C9-F10 -82° | 0.063

C[S@](=O)COC(=O)OC[Si](C)(C)C:

1: C1-S2-C4-O5 62°; S2-C4-O5-C6 94°; C4-O5-C6-O7 16°; O5-C6-O8-C9 179°; C6-O8-C9-Si10 -89° | 0.000
2: C1-S2-C4-O5 -65°; S2-C4-O5-C6 -88°; C4-O5-C6-O7 -5°; O5-C6-O8-C9 -178°; C6-O8-C9-Si10 92° | 0.050
3: C1-S2-C4-O5 -65°; S2-C4-O5-C6 -89°; C4-O5-C6-O7 -2°; O5-C6-O8-C9 179°; C6-O8-C9-Si10 -177° | 0.053
4: C1-S2-C4-O5 172°; S2-C4-O5-C6 -101°; C4-O5-C6-O7 -14°; O5-C6-O8-C9 -179°; C6-O8-C9-Si10 91° | 0.063
5: C1-S2-C4-O5 -69°; S2-C4-O5-C6 107°; C4-O5-C6-O7 0°; O5-C6-O8-C9 -179°; C6-O8-C9-Si10 179° | 0.071